Reaction thermochemistry, calculated (gas phase, 298.15 K, ±3 kJ/mol)

| reaction | type | ΔH (kJ/mol) | ΔG (kJ/mol) | log10 K |
| --- | --- | --- | --- | --- |
| N#Cc1cccc(C(=O)CC(N)=O)c1 + methanol, CO → COC(O)(CC(N)=O)c1cccc(C#N)c1 | addition of methanol to the carbonyl group | -52.1 | 3.8 | -0.7 |
| N#Cc1cccc(C(=O)CC(N)=O)c1 + chlorine, ClCl → N#Cc1cc(Cl)cc(C(=O)CC(N)=O)c1 + hydrogen chloride, Cl | chlorination of the aromatic ring | -114.5 | -112.1 | 19.6 |
| N#Cc1cccc(C(=O)CCO)c1 + nitric acid, O[N+](=O)[O-] → N#Cc1cc(C(=O)CCO)cc([N+](=O)[O-])c1 + water, O | nitration of the aromatic ring with nitric acid | -111.5 | -105.5 | 18.5 |
| N#Cc1cccc(C(=O)CCO)c1 + methylamine, CN → CN=C(CCO)c1cccc(C#N)c1 + water, O | imine formation with methylamine | -0.4 | 5.4 | -0.9 |
| N#Cc1cccc(C(=O)CCc2ccccc2)c1 + methylamine, CN → CN=C(CCc1ccccc1)c1cccc(C#N)c1 + water, O | imine formation with methylamine | -3.3 | 2.6 | -0.5 |
| N#Cc1cccc(C(=O)CCc2ccccc2)c1 + methane, C → CCCc1ccccc1 + N#Cc1cccc(C=O)c1 | exchange of groups with methane | 42.3 | 25.6 | -4.5 |
| N#Cc1cccc(C(=O)CCl)c1 + methane, C → hydrogen cyanide, C#N + Cc1cccc(C(=O)CCl)c1 | exchange of groups with methane | 31.0 | 26.7 | -4.7 |
| N#Cc1cccc(C(=O)CCl)c1 + water, O → N#Cc1cccc(C(=O)CO)c1 + hydrogen chloride, Cl | exchange of chlorine for hydroxyl | 4.2 | 6.9 | -1.2 |
| N#Cc1cccc(C(=O)CN)c1 + methane, C → CC(=O)c1cccc(C#N)c1 + methylamine, CN | exchange of groups with methane | 17.7 | 10.4 | -1.8 |
| N#Cc1cccc(C(=O)CN)c1 + hydrogen, [H][H] → N#Cc1cccc(C(O)CN)c1 | hydrogenation of the C=O bond | -67.8 | -28.2 | 4.9 |
| N#Cc1cccc(C(=O)CO)c1 → N#Cc1cccc(C(=O)C=O)c1 + hydrogen, [H][H] | loss of hydrogen from the alcohol | 105.9 | 68.2 | -11.9 |
| N#Cc1cccc(C(=O)CO)c1 + chlorine, ClCl → N#Cc1cc(Cl)cc(C(=O)CO)c1 + hydrogen chloride, Cl | chlorination of the aromatic ring | -114.6 | -112.5 | 19.7 |
| N#Cc1cccc(C(=O)CS)c1 + hydrogen cyanide, C#N → N#Cc1cccc(C(O)(C#N)CS)c1 | addition of hydrogen cyanide to the carbonyl group | -46.0 | 3.4 | -0.6 |
| N#Cc1cccc(C(=O)CS)c1 + methanol, CO → COC(O)(CS)c1cccc(C#N)c1 | addition of methanol to the carbonyl group | -52.9 | 3.7 | -0.7 |
| N#Cc1cccc(C(=O)C[N+](=O)[O-])c1 + 3 hydrogen, [H][H] → N#Cc1cccc(C(=O)CN)c1 + 2 water, O | reduction of the nitro group with hydrogen | -458.3 | -446.0 | 78.1 |
| N#Cc1cccc(C(=O)C[N+](=O)[O-])c1 + chlorine, ClCl → N#Cc1cccc(C(=O)C[N+](=O)[O-])c1Cl + hydrogen chloride, Cl | chlorination of the aromatic ring | -99.9 | -95.6 | 16.7 |